**Calculated bonds broken and formed (isolated molecules, 298.15 K, bond dissociation enthalpies in kcal/mol, machine-learned potential, ±0.6 kcal/mol)**

C#CCNC(=O)Cc1ccccc1 + hydrogen chloride (Cl) → chloroacetylene (C#CCl) + CNC(=O)Cc1ccccc1
Broken: C-C in C#CCNC(=O)Cc1ccccc1 116.1, Cl-H in hydrogen chloride (Cl) 103.0
Formed: C-Cl in chloroacetylene (C#CCl) 109.6, C-H in CNC(=O)Cc1ccccc1 93.5
ΔH = 219.1 - 203.1 = 16.0 kcal/mol